## Geometry, computed (isolated molecules, Å, at the energy minimum)

### C=C/C=C/C=C\C1CCC1, C10H14

Rotational constants (GHz): 4.135, 0.429, 0.414

24
C10H14
C 0.6721 0.7501 1.2884
H -2.0675 1.1277 -0.8371
H 2.6289 1.7809 0.7725
H 0.1256 -1.0738 -0.7978
H 1.0730 -0.1550 0.8334
C -1.6648 -2.7320 -3.9863
H 0.4524 -0.4151 3.2250
H -2.2991 -0.5291 -2.5764
C 1.8195 1.7740 1.4989
C 2.0723 1.1465 2.8856
H 2.8127 0.3501 2.8301
C -1.0129 -2.2419 -2.9230
C 0.6375 0.5817 2.8310
H -1.3324 -3.6284 -4.4877
H -0.0767 1.2783 3.2709
C -1.1725 0.6501 -0.4533
C -0.7558 -0.5497 -1.1486
C -1.4151 -1.0452 -2.2146
H -2.5469 -2.2397 -4.3737
H 2.3273 1.8113 3.7070
H -1.0003 2.1176 1.0153
C -0.5601 1.2142 0.6035
H 1.4136 2.7816 1.5914
H -0.1308 -2.7540 -2.5544

### C=C/C=C\C=C\C1CCC1, C10H14

Rotational constants (GHz): 4.845, 0.406, 0.398

24
C10H14
C 0.2002 0.4357 -0.5499
H -0.5157 -0.1455 -1.1196
H 1.4954 -1.5502 2.6112
C -0.3045 1.7933 -4.7098
C -0.5116 -2.0466 3.3233
H -0.2038 -2.1259 4.3630
H 0.8427 -2.9474 1.7315
C -0.2715 -0.9869 1.4595
C 0.5848 -2.0202 2.2382
H -2.0429 -0.4526 2.7767
H 1.5953 2.0749 -0.5952
H -0.9620 -1.5081 0.7938
H -1.2533 -2.8156 3.1119
C 0.8850 1.5304 -1.2070
C 0.4099 0.1127 0.7365
C -0.1775 1.3323 -3.4578
H 0.2659 2.6479 -5.0490
C 0.7179 1.9289 -2.4857
C -0.9777 -0.6706 2.8044
H -0.4594 0.1384 3.3201
H -0.7664 0.4762 -3.1545
H 1.3004 2.7729 -2.8369
H 1.1267 0.6959 1.3105
H -0.9778 1.3302 -5.4153

### CN(C)c1nc(CO)cs1, C6H10N2OS

Rotational constants (GHz): 1.923, 0.823, 0.597

20
C6H10N2OS
N -0.0645 0.3815 -0.6487
C 0.3967 -0.3037 0.3620
H -0.9847 -1.8563 -1.1600
C 0.4493 1.6618 -0.6387
H 0.2719 -3.2353 1.8692
N 0.1175 -1.6195 0.5872
H 1.3944 -1.9232 2.2108
C 1.2829 1.9609 0.3870
H -0.3153 -1.7579 2.6594
H -1.6684 1.6598 -1.8151
H 0.4935 2.2435 -2.6796
H -0.9632 -3.2575 -0.0715
O -1.3884 2.5772 -1.8870
C 0.0207 2.5680 -1.7472
H 0.3328 3.5894 -1.5426
H 1.7720 2.8937 0.6059
H -1.9697 -1.8422 0.3096
S 1.4683 0.5868 1.4159
C -1.0204 -2.1729 -0.1233
C 0.3746 -2.1539 1.9066

### Cc1cccc2ccc(C(C)(C)C)cc12, C15H18

Rotational constants (GHz): 1.211, 0.393, 0.318

33
C15H18
H -2.5798 2.0238 -0.8598
H 2.6822 0.2169 2.4789
H -0.2366 0.2595 -5.3046
H 1.6870 -0.5684 -3.9937
C -1.5382 0.6910 -2.1928
C 0.5704 -0.2997 2.2709
C -0.4679 0.1915 -0.0029
H -1.3618 0.5414 0.4898
H 0.7527 -1.7835 3.8361
H -3.5198 1.4956 -2.2553
H 2.5981 -1.0767 0.6278
H -0.9240 1.2575 2.5588
H 1.5924 1.6039 2.4911
C 0.7906 -0.2169 -3.5001
H -3.2396 0.3955 -0.9058
C 1.7087 0.5700 2.8167
C 1.7503 -0.7144 0.0624
H 2.7104 -1.0509 -1.8088
C -0.2767 0.2418 -4.2246
H 1.7036 0.5499 3.9075
H -0.0375 -2.3821 2.3708
C 0.7330 -0.2364 -2.0858
C -1.4395 0.6945 -3.5639
C -0.4333 0.2189 -1.4223
C 0.5913 -0.2621 0.7481
C -0.7456 0.2201 2.8427
H -1.5924 -0.3807 2.5096
C 1.8186 -0.7018 -1.3040
H -0.7098 0.1729 3.9313
H 1.7117 -2.1571 2.4040
C -2.7873 1.1779 -1.5166
C 0.7633 -1.7445 2.7458
H -2.2747 1.0528 -4.1517